Distorted molecules: calculated positions (Å), relaxed positions (Å), forces (eV/Å, ±0.009) and work on the way back, half of force times distance (eV); atoms in the order of the SMILES, hydrogens last

## C#C[C@@H]1C=CCC[C@@H]1[S@](C)=O

atom x y z x0 y0 z0 Fx Fy Fz work
C1 2.147 1.494 1.506 2.155 1.510 1.559 1.774 2.776 2.249 0.089
C2 1.594 0.643 0.915 1.596 0.654 0.922 -1.211 -2.176 -1.731 -0.019
C3 0.935 -0.398 0.158 0.917 -0.391 0.145 -1.234 -1.100 -0.791 0.012
C4 1.506 -0.544 -1.281 1.525 -0.503 -1.237 1.067 0.001 3.165 0.080
C5 0.873 -0.179 -2.354 0.883 -0.170 -2.356 -0.862 0.487 -1.414 -0.001
C6 -0.507 0.399 -2.379 -0.502 0.406 -2.379 -0.118 -0.283 0.114 -0.001
C7 -0.951 0.884 -1.003 -0.926 0.895 -1.000 -0.063 0.310 -0.404 0.000
C8 -0.638 -0.137 0.037 -0.597 -0.162 0.043 1.316 -1.315 0.623 0.045
S9 -1.419 0.338 1.608 -1.391 0.329 1.607 0.198 -0.088 -0.199 0.003
C10 -0.878 -1.081 2.543 -0.875 -1.091 2.580 -1.097 -0.439 1.687 0.032
O11 -2.867 0.136 1.378 -2.846 0.159 1.360 -0.292 0.079 -0.022 -0.002
H12 2.617 2.232 2.130 2.642 2.269 2.120 -0.185 -0.277 -0.387 -0.006
H13 1.104 -1.386 0.688 1.091 -1.341 0.658 -0.276 1.057 -0.567 0.034
H14 2.545 -0.858 -1.267 2.539 -0.882 -1.279 -0.160 -0.159 -0.356 0.005
H15 1.376 -0.303 -3.293 1.384 -0.313 -3.306 0.109 -0.015 -0.424 0.003
H16 -0.566 1.200 -3.097 -0.543 1.227 -3.096 0.156 0.452 -0.224 0.008
H17 -1.185 -0.355 -2.785 -1.206 -0.349 -2.741 -0.182 -0.131 0.207 0.006
H18 -2.015 1.117 -0.988 -1.993 1.113 -0.976 -0.005 -0.035 -0.038 0.000
H19 -0.409 1.788 -0.735 -0.387 1.813 -0.750 0.064 0.253 -0.120 0.005
H20 -1.080 -1.112 -0.214 -1.088 -1.105 -0.220 -0.126 0.221 0.055 0.001
H21 -1.158 -2.016 2.040 -1.148 -2.005 2.055 0.047 0.321 -0.016 0.002
H22 0.183 -1.051 2.758 0.195 -1.039 2.775 0.143 0.110 0.031 0.002
H23 -1.469 -1.026 3.528 -1.422 -1.024 3.517 0.937 -0.050 -1.440 0.030

Sum of the work: 0.328 eV. Energy above the relaxed shape: 0.336 eV

## O=C(OCc1cccs1)OCC(F)F

atom x y z x0 y0 z0 Fx Fy Fz work
O1 1.631 -0.522 0.314 1.652 -0.520 0.365 -2.816 -0.095 1.774 0.016
C2 0.581 -1.106 0.645 0.681 -1.201 0.577 6.667 -4.150 -7.093 0.772
O3 -0.341 -0.929 1.427 -0.316 -0.914 1.402 -2.948 1.491 2.678 -0.059
C4 -0.194 0.323 1.985 -0.212 0.384 2.033 -1.260 4.914 5.438 0.292
C5 -0.739 1.554 1.240 -0.731 1.477 1.166 7.090 -4.635 -1.609 0.266
C6 -1.857 2.102 1.361 -1.957 2.079 1.269 -4.076 3.923 -2.758 0.286
C7 -2.151 3.100 0.273 -2.158 3.098 0.302 -2.834 -2.708 6.190 0.102
C8 -1.129 3.294 -0.401 -1.075 3.248 -0.517 7.999 1.311 -7.410 0.616
S9 0.245 2.147 -0.122 0.184 2.161 -0.121 -1.957 1.001 0.787 0.067
O10 0.319 -2.339 -0.004 0.428 -2.387 0.015 1.130 0.374 -0.227 0.050
C11 1.379 -2.793 -0.882 1.435 -2.835 -0.890 2.884 -2.280 1.246 0.124
C12 1.443 -2.107 -2.209 1.301 -2.148 -2.227 -5.711 -2.967 0.888 0.458
F13 2.307 -2.594 -3.000 2.305 -2.596 -3.024 2.626 -0.914 -1.515 0.016
F14 0.148 -2.546 -2.741 0.130 -2.496 -2.811 0.971 0.793 -0.209 0.018
H15 0.848 0.617 2.310 0.822 0.545 2.324 -0.830 -1.129 -0.721 0.046
H16 -0.786 0.396 3.036 -0.837 0.299 2.917 1.115 -0.848 -2.421 0.157
H17 -2.537 1.724 1.992 -2.683 1.796 2.017 -2.587 -0.876 2.354 0.187
H18 -2.956 3.713 0.347 -3.057 3.688 0.218 -2.457 1.476 -0.245 0.121
H19 -0.897 3.935 -1.345 -0.953 3.936 -1.336 -0.905 -0.865 2.071 0.034
H20 1.377 -4.017 -1.053 1.265 -3.899 -1.021 -0.791 3.338 0.409 0.248
H21 2.444 -2.650 -0.475 2.426 -2.647 -0.487 -1.643 0.044 0.250 0.013
H22 1.349 -1.093 -2.234 1.351 -1.064 -2.170 0.336 2.803 0.124 0.045

Sum of the work: 3.876 eV. Energy above the relaxed shape: 3.812 eV